Bond dissociation enthalpy by substituent, calculated (gas phase, 298.15 K, ±2 kJ/mol)

substituent	molecule	product	bond dissociation enthalpy (kJ/mol)
dimethylamino	CC(=O)CCCCCN(C)C	CC(=O)CCC[CH]CN(C)C + [H]	411.4
acetyl	CC(=O)CCCCCC(C)=O	CC(=O)C[CH]CCCC(C)=O + [H]	410.0
methoxy	COCCCCCC(C)=O	COC[CH]CCCC(C)=O + [H]	417.2
methylsulfonyl	CC(=O)CCCCCS(C)(=O)=O	CC(=O)CCC[CH]CS(C)(=O)=O + [H]	411.4
carboxy	CC(=O)CCCCCC(=O)O	CC(=O)CCC[CH]CC(=O)O + [H]	411.2
ethyl	CCCCCCCC(C)=O	CCC[CH]CCCC(C)=O + [H]	412.6
H	CCCCCC(C)=O	C[CH]CCCC(C)=O + [H]	414.0
mercapto	CC(=O)CCCCCS	CC(=O)CCC[CH]CS + [H]	410.4
acetoxy	CC(=O)CCCCCOC(C)=O	CC(=O)CCC[CH]COC(C)=O + [H]	407.8
acetamido	CC(=O)CCCCCNC(C)=O	CC(=O)CCC[CH]CNC(C)=O + [H]	414.0
chloro	CC(=O)CCCCCCl	CC(=O)CCC[CH]CCl + [H]	410.4
cyclopropyl	CC(=O)CCCCCC1CC1	CC(=O)CCC[CH]CC1CC1 + [H]	413.2
trifluoromethyl	CC(=O)CCCCCC(F)(F)F	CC(=O)CCC[CH]CC(F)(F)F + [H]	416.6
methoxycarbonyl	COC(=O)CCCCCC(C)=O	COC(=O)C[CH]CCCC(C)=O + [H]	411.1
aminomethyl	CC(=O)CCCCCCN	CC(=O)CCC[CH]CCN + [H]	411.0
nitro	CC(=O)CCCCC[N+](=O)[O-]	CC(=O)CCC[CH]C[N+](=O)[O-] + [H]	418.2
vinyl	C=CCCCCCC(C)=O	C=CC[CH]CCCC(C)=O + [H]	415.5
methyl	CCCCCCC(C)=O	CC[CH]CCCC(C)=O + [H]	415.1
isopropyl	CC(=O)CCCCCC(C)C	CC(=O)CCC[CH]CC(C)C + [H]	411.6
methylthio	CSCCCCCC(C)=O	CSC[CH]CCCC(C)=O + [H]	409.3
phenyl	CC(=O)CCCCCc1ccccc1	CC(=O)CCC[CH]Cc1ccccc1 + [H]	408.7
hydroxy	CC(=O)CCCCCO	CC(=O)CCC[CH]CO + [H]	415.5
carbamoyl	CC(=O)CCCCCC(N)=O	CC(=O)CCC[CH]CC(N)=O + [H]	414.2
cyano	CC(=O)CCCCCC#N	CC(=O)CCC[CH]CC#N + [H]	416.0
amino	CC(=O)CCCCCN	CC(=O)CCC[CH]CN + [H]	416.9
formyl	CC(=O)CCCCCC=O	CC(=O)CCC[CH]CC=O + [H]	417.7
tert-butyl	CC(=O)CCCCCC(C)(C)C	CC(=O)CCC[CH]CC(C)(C)C + [H]	408.3
benzyl	CC(=O)CCCCCCc1ccccc1	CC(=O)CCC[CH]CCc1ccccc1 + [H]	407.9
fluoro	CC(=O)CCCCCF	CC(=O)CCC[CH]CF + [H]	418.5
hydroxymethyl	CC(=O)CCCCCCO	CC(=O)CCC[CH]CCO + [H]	412.1
ethynyl	C#CCCCCCC(C)=O	C#CC[CH]CCCC(C)=O + [H]	418.9
bromo	CC(=O)CCCCCBr	CC(=O)CCC[CH]CBr + [H]	401.8